Computed isomers of C10H17F3 (gas phase, 298.15 K, machine-learned potential, ±1 kJ/mol)

{"isomer": "CC(C)[C@@H]1CCC[C@H](C(F)(F)F)C1", "enthalpy_above_the_lowest_of_these_kj_per_mol": 0.0}
{"isomer": "CC(C)[C@@H]1CCC[C@@H](C(F)(F)F)C1", "enthalpy_above_the_lowest_of_these_kj_per_mol": 5.8}